Conformers of C=C(CO/C=C\P(C)C)C(=O)OC, computed (isolated molecules, atoms numbered as in the SMILES, hydrogens last, ±0.4 kJ/mol)

conformer: shape | energy above the lowest (kJ/mol)
1: C1-C2-C3-O4 -13°; C2-C3-O4-C5 -77°; C3-O4-C5-C6 3°; C5-C6-P7-C8 -141°; C1-C2-C10-O11 10° | 0.0
2: C1-C2-C3-O4 -3°; C2-C3-O4-C5 176°; C3-O4-C5-C6 -179°; C5-C6-P7-C8 -66°; C1-C2-C10-O11 -179° | 0.2
3: C1-C2-C3-O4 -1°; C2-C3-O4-C5 -82°; C3-O4-C5-C6 176°; C5-C6-P7-C8 -165°; C1-C2-C10-O11 1° | 1.2
4: C1-C2-C3-O4 -112°; C2-C3-O4-C5 -174°; C3-O4-C5-C6 167°; C5-C6-P7-C8 -65°; C1-C2-C10-O11 -166° | 5.9
5: C1-C2-C3-O4 112°; C2-C3-O4-C5 174°; C3-O4-C5-C6 -170°; C5-C6-P7-C8 162°; C1-C2-C10-O11 -8° | 5.9